## Calculated reaction thermochemistry (gas phase, 298.15 K, ±3 kJ/mol)

| reaction | heat of reaction (kJ/mol) | ΔG (kJ/mol) |
| --- | --- | --- |
| Nc1ccc(COP(=O)(O)O)cc1 + O (water) ⇌ Nc1ccc(CO)cc1 + O=P(O)(O)O (phosphoric acid) | 18.3 | 10.2 |
| Nc1ccc(COP(=O)(O)O)cc1 + C (methane) ⇌ COP(=O)(O)O (methyl phosphate) + Cc1ccc(N)cc1 | 26.6 | 10.2 |
| Nc1ccc(COP(=O)(O)O)cc1 + ClCl (chlorine) ⇌ Nc1ccc(COP(=O)(O)O)c(Cl)c1 + Cl (hydrogen chloride) | -116.5 | -115.4 |
| Nc1ccc(COP(=O)(O)O)cc1 + O[N+](=O)[O-] (nitric acid) ⇌ Nc1ccc(COP(=O)(O)O)c([N+](=O)[O-])c1 + O (water) | -117.7 | -107.4 |
| Nc1ccc(COP(=O)(O)O)cc1 + O[N+](=O)[O-] (nitric acid) ⇌ Nc1ccc(COP(=O)(O)O)cc1[N+](=O)[O-] + O (water) | -129.1 | -122.5 |
| Nc1ccc(COP(=O)(O)O)cc1 + ClCl (chlorine) ⇌ Nc1ccc(C(Cl)OP(=O)(O)O)cc1 + Cl (hydrogen chloride) | -125.1 | -121.9 |
| Nc1ccc(COP(=O)(O)O)cc1 + ClCl (chlorine) ⇌ Nc1ccc(COP(=O)(O)O)cc1Cl + Cl (hydrogen chloride) | -123.9 | -121.6 |
| O=CCOP(=O)(O)O + NO (hydroxylamine) ⇌ O=P(O)(O)OCC=NO + O (water) | -48.7 | -42.4 |
| O=CCOP(=O)(O)O + C#N (hydrogen cyanide) ⇌ N#CC(O)COP(=O)(O)O | -65.5 | -16.3 |
| O=CCOP(=O)(O)O + OO (hydrogen peroxide) ⇌ O=C(O)COP(=O)(O)O + O (water) | -369.4 | -363.6 |
| O=CCOP(=O)(O)O + CO (methanol) ⇌ COC(O)COP(=O)(O)O | -63.5 | -7.4 |
| O=CCOP(=O)(O)O + ClCl (chlorine) ⇌ O=CC(Cl)OP(=O)(O)O + Cl (hydrogen chloride) | -109.8 | -107.8 |
| O=CCOP(=O)(O)O + [H][H] (hydrogen) ⇌ O=P(O)(O)OCCO | -87.3 | -49.5 |
| O=CCOP(=O)(O)O + C (methane) ⇌ CC=O (acetaldehyde) + COP(=O)(O)O (methyl phosphate) | 21.2 | 5.0 |
| O=CCOP(=O)(O)O + C (methane) ⇌ C=O (formaldehyde) + CCOP(=O)(O)O | 42.0 | 30.2 |
| O=P(O)(O)OCBr + ClCl (chlorine) ⇌ O=P(O)(O)OC(Cl)Br + Cl (hydrogen chloride) | -103.9 | -101.4 |
| O=P(O)(O)OCBr + O (water) ⇌ O=P(O)(O)O (phosphoric acid) + OCBr | 0.0 | -5.8 |
| O=P(O)(O)OCBr + Cl (hydrogen chloride) ⇌ O=P(O)(O)OCCl + Br (hydrogen bromide) | 6.3 | 5.5 |
| O=P(O)(O)OCBr + N (ammonia) ⇌ NCOP(=O)(O)O + Br (hydrogen bromide) | -12.1 | -8.1 |
| O=P(O)(O)OCC(F)F + O (water) ⇌ O=P(O)(O)O (phosphoric acid) + OCC(F)F | 2.3 | -3.1 |
| O=P(O)(O)OCC(F)F + C (methane) ⇌ CCOP(=O)(O)O + FCF | 21.3 | 10.9 |
| O=P(O)(O)OCC(F)F + C (methane) ⇌ CC(F)F + COP(=O)(O)O (methyl phosphate) | 4.0 | -8.2 |
| O=P(O)(O)OCC(F)F + ClCl (chlorine) ⇌ O=P(O)(O)OCC(F)(F)Cl + Cl (hydrogen chloride) | -121.4 | -117.9 |
| O=P(O)(O)OCC(F)F + ClCl (chlorine) ⇌ O=P(O)(O)OC(Cl)C(F)F + Cl (hydrogen chloride) | -111.2 | -110.0 |
| O=P(O)(O)OCC1CC1 + [H][H] (hydrogen) ⇌ CC(C)COP(=O)(O)O | -159.6 | -127.1 |
| O=P(O)(O)OCC1CC1 + ClCl (chlorine) ⇌ O=P(O)(O)OCC1CC1Cl + Cl (hydrogen chloride) | -113.9 | -111.5 |
| O=P(O)(O)OCC1CC1 + [H][H] (hydrogen) ⇌ CCCCOP(=O)(O)O | -151.7 | -118.4 |
| O=P(O)(O)OCC1CC1 + O (water) ⇌ O=P(O)(O)O (phosphoric acid) + OCC1CC1 (hydroxymethylcyclopropane) | 12.9 | 8.4 |
| O=P(O)(O)OCC1CC1 + ClCl (chlorine) ⇌ O=P(O)(O)OC(Cl)C1CC1 + Cl (hydrogen chloride) | -132.4 | -128.2 |
| O=P(O)(O)OCC1CC1 + C (methane) ⇌ CC1CC1 (methylcyclopropane) + COP(=O)(O)O (methyl phosphate) | 25.2 | 14.3 |
| O=P(O)(O)OCC1CO1 + C (methane) ⇌ CC1CO1 (methyloxirane) + COP(=O)(O)O (methyl phosphate) | 31.3 | 14.2 |
| O=P(O)(O)OCC1CO1 + ClCl (chlorine) ⇌ O=P(O)(O)OCC1OC1Cl + Cl (hydrogen chloride) | -121.3 | -120.0 |
| O=P(O)(O)OCC1CO1 + O (water) ⇌ O=P(O)(O)OCC(O)CO | -110.7 | -62.1 |
| O=P(O)(O)OCC1CO1 + ClCl (chlorine) ⇌ O=P(O)(O)OCC1(Cl)CO1 + Cl (hydrogen chloride) | -125.3 | -123.3 |
| O=P(O)(O)OCC1CO1 + O (water) ⇌ O=P(O)(O)O (phosphoric acid) + OCC1CO1 (hydroxymethyloxirane) | 19.5 | 10.4 |
| O=P(O)(O)OCCCO + ClCl (chlorine) ⇌ O=P(O)(O)OCC(Cl)CO + Cl (hydrogen chloride) | -121.0 | -118.4 |
| O=P(O)(O)OCCCO + O (water) ⇌ O=P(O)(O)O (phosphoric acid) + OCCCO | 27.5 | 19.7 |
| O=P(O)(O)OCCCO + ClCl (chlorine) ⇌ O=P(O)(O)OCCC(O)Cl + Cl (hydrogen chloride) | -129.2 | -125.0 |
| O=P(O)(O)OCCCO ⇌ O=CCCOP(=O)(O)O + [H][H] (hydrogen) | 80.3 | 44.6 |
| O=P(O)(O)OCCCO + C (methane) ⇌ CCCO (1-propanol) + COP(=O)(O)O (methyl phosphate) | 43.8 | 27.2 |
| O=P(O)(O)OCCCO + C (methane) ⇌ CCCOP(=O)(O)O + CO (methanol) | 41.5 | 27.0 |
| O=P(O)(O)OCCCO ⇌ C=CCOP(=O)(O)O + O (water) | 60.2 | 8.2 |